Computed positions (Å), a relaxed molecule. Atoms in no particular order

atom x y z
N1 0.68 1.00 -0.72
C2 -1.61 0.26 -0.28
C3 -0.30 0.02 -0.98
C4 1.70 0.72 -0.01
S5 -1.46 -0.04 1.50
O6 -0.11 -0.89 -1.75
N7 2.11 -1.57 1.16
H8 -1.13 -1.33 1.40
H9 -1.90 1.31 -0.38
H10 -2.37 -0.38 -0.72
H11 2.46 1.47 0.15
C12 1.92 -0.56 0.63

SMILES: N#C/C=N\C(=O)CS